Geometry and vibrations, calculated (gas phase, Å, at the energy minimum)

**CC(=O)NN1CCO[C@@H](OC(C)=O)C1, C8H14N2O4**

28
CC(=O)NN1CCO[C@@H](OC(C)=O)C1 C8H14N2O4
C 2.95 0.97 1.80
C 1.29 -0.19 -1.28
N -2.11 -1.05 -0.15
N -1.03 -0.26 -0.55
O -3.27 -2.04 1.50
C -2.47 -1.18 1.17
H -0.08 -1.77 -1.69
C -0.20 1.44 -2.03
H 0.00 2.13 -1.21
O 2.84 -1.15 0.65
H -2.41 -1.80 -0.77
H 3.59 0.45 2.51
H -0.77 -0.41 2.22
H -2.32 -0.33 3.09
O 0.96 0.66 -2.31
H 3.47 1.81 1.36
H -1.94 0.81 1.77
C -1.38 0.56 -1.70
H -0.39 2.02 -2.94
H 0.41 -1.66 0.02
C -1.84 -0.21 2.13
H 2.07 1.35 2.31
O 1.73 0.62 -0.17
C 2.53 0.01 0.73
H -1.64 -0.06 -2.56
H -2.25 1.17 -1.43
C 0.13 -1.08 -0.86
H 2.13 -0.80 -1.61

Frequencies (harmonic, cm-1): 29, 46, 58, 64, 80, 100, 129, 136, 204, 234, 278, 320, 348, 397, 422, 444, 507, 516, 536, 558, 595, 605, 619, 641, 764, 842, 862, 890, 912, 950, 969, 1022, 1032, 1054, 1060, 1063, 1074, 1086, 1139, 1192, 1199, 1230, 1256, 1291, 1304, 1319, 1348, 1368, 1384, 1395, 1407, 1413, 1416, 1426, 1467, 1480, 1481, 1487, 1490, 1494, 1508, 1512, 1767, 1794, 2960, 2964, 3058, 3061, 3066, 3107, 3124, 3130, 3132, 3137, 3140, 3176, 3183, 3501
Zero-point energy: 6.308 eV
Entropy at 298.15 K (vibrations below 60 cm^-1 counted as 60): 508.3 J/(mol K)
Rotational constants (GHz): 0.900, 0.497, 0.378

**CC(=O)NN1CCO[C@@H]([N+](=O)[O-])C1, C6H11N3O4**

24
CC(=O)NN1CCO[C@@H]([N+](=O)[O-])C1 C6H11N3O4
H -1.93 1.16 3.73
O -1.58 0.19 -3.16
H 1.78 0.12 0.72
H -1.04 -0.30 4.13
O 0.09 -1.14 -3.53
C -0.68 0.44 2.18
H -2.47 -0.42 3.09
C 0.44 0.74 -2.11
H 1.35 -1.61 0.72
N -0.89 -0.40 1.12
H 0.22 1.71 -0.24
N -0.13 -0.37 -0.06
O 0.19 1.29 2.18
O 1.73 0.28 -2.04
C -1.60 0.19 3.35
H 0.45 1.68 -2.65
C 1.91 -0.88 -1.20
H -1.30 1.11 -0.93
C -0.25 0.89 -0.77
H -1.63 -1.07 1.13
C 1.28 -0.68 0.16
H 2.99 -1.00 -1.12
H 1.49 -1.74 -1.70
N -0.42 -0.17 -3.01

Frequencies (harmonic, cm-1): 54, 56, 65, 87, 97, 134, 201, 268, 311, 324, 351, 373, 418, 422, 468, 500, 525, 602, 633, 652, 710, 814, 828, 866, 882, 952, 959, 1004, 1026, 1058, 1060, 1081, 1129, 1186, 1199, 1228, 1260, 1285, 1310, 1335, 1345, 1364, 1374, 1399, 1406, 1415, 1428, 1477, 1495, 1499, 1511, 1516, 1520, 1623, 1752, 3036, 3038, 3059, 3080, 3111, 3125, 3139, 3146, 3146, 3160, 3648
Zero-point energy: 5.240 eV
Entropy at 298.15 K (vibrations below 60 cm^-1 counted as 60): 468.1 J/(mol K)
Rotational constants (GHz): 1.624, 0.490, 0.434